Enthalpies of isomers (computed, gas phase, 298.15 K)

C12H13N (±1 kJ/mol)

isomer: ΔH relative to the lowest isomer listed (kJ/mol)
C[C@@H]1C=C[C@@H](c2ccncc2)C=C1: 0.1
C[C@@H]1C=C[C@H](c2ccncc2)C=C1: 0.0

C7H8F2O (±1.9 kJ/mol)

CC#C/C=C/OCC(F)F: 76.1
C#CCCC(=O)CC(F)F: 0.0

C15H26N2O3S3 (±1.4 kJ/mol)

C=CS[C@]1(CSC)C[C@](C(N)=O)(C(=O)OC)CN1[C@H](C)CSC: 11.4
C=CS[C@]1(CSC)C[C@@](C(N)=O)(C(=O)OC)CN1[C@H](C)CSC: 10.4
C=CS[C@]1(CSC)C[C@](C(N)=O)(C(=O)OC)CN1[C@@H](C)CSC: 5.7
C=CS[C@]1(CSC)C[C@@](C(N)=O)(C(=O)OC)CN1[C@@H](C)CSC: 0.0

C11H17NSi (±1 kJ/mol)

C[Si](C)(C)[C@@H]1C=C[C@@H](CC#N)C=C1: 0.9
C[Si](C)(C)[C@@H]1C=C[C@H](CC#N)C=C1: 0.0

C15H19F2N3O2S (±1.4 kJ/mol)

C=Cc1nc(N(C(C)=O)C(=O)N(C(F)F)[C@H]2CCC[C@@H]2C)cs1: 3.4
C=Cc1nc(N(C(C)=O)C(=O)N(C(F)F)[C@H]2CCC[C@H]2C)cs1: 0.0

C6H7FO2 (±0.8 kJ/mol)

O=C(/C=C\F)C[C@H]1CO1: 5.4
O=C(/C=C/F)C[C@H]1CO1: 0.0

C17H29NO (±1.2 kJ/mol)

O=C(CC[C@H]1CCCN1)[C@@]12CCCC[C@@H]1CCCC2: 14.1
O=C(CC[C@H]1CCCN1)[C@@]12CCCC[C@H]1CCCC2: 0.0

C18H28O3S (±1.3 kJ/mol)

C[C@H]([C@H]1C[C@H]2OCC[C@@H]2O1)[C@@]12CCSC[C@H]1[C@@H]1CCC[C@H]1O2: 48.8
C[C@H]([C@H]1C[C@@H]2OCC[C@H]2O1)[C@]12CCSC[C@@H]1[C@H]1CCC[C@H]1O2: 0.0